**Computed isomers of C12H12N2S (isolated molecules, 298.15 K, ±0.03 eV)**

| isomer | relative enthalpy (eV) |
| --- | --- |
| C(#C[C@H]1CCS[C@H]2C[C@@H]12)c1cncnc1 | 2.816 |
| Nc1ccc([C@H]2N[C@@H]2c2cccs2)cc1 | 1.151 |
| C=Cc1cscc1NCc1ccccn1 | 1.067 |
| CSc1ccc(Cc2ccccc2)nn1 | 1.053 |
| c1csc(-c2nccc(C3CCC3)n2)c1 | 0.838 |
| c1cc2c3c(ccc2nn1)CCCCS3 | 0.834 |
| CNc1ccc(Sc2ccccc2)nc1 | 0.535 |
| CSc1cnc(Cc2ccccc2)cn1 | 0.323 |
| CSc1cnc(Cc2ccccc2)nc1 | 0.263 |
| N#C[C@H]1SCC[C@H]2c3ccccc3N[C@H]12 | 0.243 |
| CSc1cncc2cc3c(cc12)CCN3 | 0.003 |
| CSc1ccnc(Cc2ccccc2)n1 | 0.000 |